Bond lengths and angles of O[C@H]1CSC[C@H]2N[C@@]12Cl, computed (isolated molecules, atoms numbered as in the SMILES, hydrogens last)

bond	length (Å)
O1-C2	1.403
C2-C3	1.525
C3-S4	1.801
S4-C5	1.804
C5-C6	1.505
C6-N7	1.472
N7-C8	1.448
C8-Cl9	1.764
C8-C2	1.529
C8-C6	1.482

angle	value (degrees)
O1-C2-C3	111.9
O1-C2-C8	110.3
C3-C2-C8	111.5
C2-C3-S4	112.5
C3-S4-C5	96.3
S4-C5-C6	113.7
C5-C6-N7	117.5
C5-C6-C8	123.1
N7-C6-C8	58.7
C6-N7-C8	61.0
N7-C8-Cl9	116.8
N7-C8-C2	114.9
N7-C8-C6	60.3
Cl9-C8-C2	113.7